Computed reaction thermochemistry (gas phase, 298.15 K, ±0.7 kcal/mol)

reaction: type; heat of reaction (kcal/mol)
- CCc1cccnc1[N+](=O)[O-] + ClCl (chlorine) = CCc1ccc(Cl)nc1[N+](=O)[O-] + Cl (hydrogen chloride): chlorination of the aromatic ring; -29.2
- CCc1ncccc1C + ClCl (chlorine) = Cc1cccnc1CCCl + Cl (hydrogen chloride): chlorination of a saturated carbon; -29.5
- CCc1ncccc1C(=O)OC + ClCl (chlorine) = CCc1nccc(Cl)c1C(=O)OC + Cl (hydrogen chloride): chlorination of the aromatic ring; -26.3
- CCc1ncccc1C=O + C (methane) = C=O (formaldehyde) + CCc1ncccc1C: exchange of groups with methane; 10.6
- CCc1ncccc1Cc1ccccc1 + ClCl (chlorine) = CCc1ncccc1Cc1ccccc1Cl + Cl (hydrogen chloride): chlorination of the aromatic ring; -29.6
- CCc1ncccc1F + ClCl (chlorine) = CCc1nccc(Cl)c1F + Cl (hydrogen chloride): chlorination of the aromatic ring; -26.8
- CCc1ncccc1NC(C)=O + ClCl (chlorine) = CCc1ncc(Cl)cc1NC(C)=O + Cl (hydrogen chloride): chlorination of the aromatic ring; -28.6
- CCc1ncccc1OC + C (methane) = CC (ethane) + COc1cccnc1C: exchange of groups with methane; 2.3